## Computed bond dissociation enthalpy by substituent (gas phase, 298.15 K, ±2 kJ/mol)

{"substituent": "H", "molecule": "NC(=O)C[SiH3]", "product": "NC(=O)[CH][SiH3] + [H]", "bond_dissociation_enthalpy_kj_per_mol": 400}
{"substituent": "4-pyridyl", "molecule": "NC(=O)C[SiH2]c1ccncc1", "product": "NC(=O)[CH][SiH2]c1ccncc1 + [H]", "bond_dissociation_enthalpy_kj_per_mol": 401}
{"substituent": "4-fluorophenyl", "molecule": "NC(=O)C[SiH2]c1ccc(F)cc1", "product": "NC(=O)[CH][SiH2]c1ccc(F)cc1 + [H]", "bond_dissociation_enthalpy_kj_per_mol": 401}
{"substituent": "4-chlorophenyl", "molecule": "NC(=O)C[SiH2]c1ccc(Cl)cc1", "product": "NC(=O)[CH][SiH2]c1ccc(Cl)cc1 + [H]", "bond_dissociation_enthalpy_kj_per_mol": 401}
{"substituent": "4-methylphenyl", "molecule": "Cc1ccc([SiH2]CC(N)=O)cc1", "product": "Cc1ccc([SiH2][CH]C(N)=O)cc1 + [H]", "bond_dissociation_enthalpy_kj_per_mol": 402}
{"substituent": "4-methoxyphenyl", "molecule": "COc1ccc([SiH2]CC(N)=O)cc1", "product": "COc1ccc([SiH2][CH]C(N)=O)cc1 + [H]", "bond_dissociation_enthalpy_kj_per_mol": 402}
{"substituent": "bromo", "molecule": "NC(=O)C[SiH2]Br", "product": "NC(=O)[CH][SiH2]Br + [H]", "bond_dissociation_enthalpy_kj_per_mol": 404}
{"substituent": "cyanomethyl", "molecule": "N#CC[SiH2]CC(N)=O", "product": "N#CC[SiH2][CH]C(N)=O + [H]", "bond_dissociation_enthalpy_kj_per_mol": 406}
{"substituent": "2-furyl", "molecule": "NC(=O)C[SiH2]c1ccco1", "product": "NC(=O)[CH][SiH2]c1ccco1 + [H]", "bond_dissociation_enthalpy_kj_per_mol": 407}
{"substituent": "methoxycarbonyl", "molecule": "COC(=O)[SiH2]CC(N)=O", "product": "COC(=O)[SiH2][CH]C(N)=O + [H]", "bond_dissociation_enthalpy_kj_per_mol": 412}

{"substituent": "tert-butyl", "molecule": "CC(C)(C)CNCC1CC1", "product": "CC(C)(C)C[N]CC1CC1 + [H]", "bond_dissociation_enthalpy_kj_per_mol": 390}
{"substituent": "isopropyl", "molecule": "CC(C)CNCC1CC1", "product": "CC(C)C[N]CC1CC1 + [H]", "bond_dissociation_enthalpy_kj_per_mol": 391}
{"substituent": "ethyl", "molecule": "CCCNCC1CC1", "product": "CCC[N]CC1CC1 + [H]", "bond_dissociation_enthalpy_kj_per_mol": 392}
{"substituent": "H", "molecule": "CNCC1CC1", "product": "C[N]CC1CC1 + [H]", "bond_dissociation_enthalpy_kj_per_mol": 394}
{"substituent": "methyl", "molecule": "CCNCC1CC1", "product": "CC[N]CC1CC1 + [H]", "bond_dissociation_enthalpy_kj_per_mol": 394}
{"substituent": "amino", "molecule": "NCNCC1CC1", "product": "NC[N]CC1CC1 + [H]", "bond_dissociation_enthalpy_kj_per_mol": 395}
{"substituent": "cyclopropyl", "molecule": "C1CC1CNCC1CC1", "product": "C1CC1C[N]CC1CC1 + [H]", "bond_dissociation_enthalpy_kj_per_mol": 395}
{"substituent": "aminomethyl", "molecule": "NCCNCC1CC1", "product": "NCC[N]CC1CC1 + [H]", "bond_dissociation_enthalpy_kj_per_mol": 396}
{"substituent": "carbamoyl", "molecule": "NC(=O)CNCC1CC1", "product": "NC(=O)C[N]CC1CC1 + [H]", "bond_dissociation_enthalpy_kj_per_mol": 396}
{"substituent": "hydroxymethyl", "molecule": "OCCNCC1CC1", "product": "OCC[N]CC1CC1 + [H]", "bond_dissociation_enthalpy_kj_per_mol": 396}
{"substituent": "methylthio", "molecule": "CSCNCC1CC1", "product": "CSC[N]CC1CC1 + [H]", "bond_dissociation_enthalpy_kj_per_mol": 396}
{"substituent": "phenyl", "molecule": "c1ccc(CNCC2CC2)cc1", "product": "c1ccc(C[N]CC2CC2)cc1 + [H]", "bond_dissociation_enthalpy_kj_per_mol": 397}
{"substituent": "benzyl", "molecule": "c1ccc(CCNCC2CC2)cc1", "product": "c1ccc(CC[N]CC2CC2)cc1 + [H]", "bond_dissociation_enthalpy_kj_per_mol": 397}
{"substituent": "dimethylamino", "molecule": "CN(C)CNCC1CC1", "product": "CN(C)C[N]CC1CC1 + [H]", "bond_dissociation_enthalpy_kj_per_mol": 398}
{"substituent": "methylsulfonyl", "molecule": "CS(=O)(=O)CNCC1CC1", "product": "CS(=O)(=O)C[N]CC1CC1 + [H]", "bond_dissociation_enthalpy_kj_per_mol": 400}
{"substituent": "carboxy", "molecule": "O=C(O)CNCC1CC1", "product": "O=C(O)C[N]CC1CC1 + [H]", "bond_dissociation_enthalpy_kj_per_mol": 400}
{"substituent": "vinyl", "molecule": "C=CCNCC1CC1", "product": "C=CC[N]CC1CC1 + [H]", "bond_dissociation_enthalpy_kj_per_mol": 400}
{"substituent": "acetamido", "molecule": "CC(=O)NCNCC1CC1", "product": "CC(=O)NC[N]CC1CC1 + [H]", "bond_dissociation_enthalpy_kj_per_mol": 400}
{"substituent": "trifluoromethyl", "molecule": "FC(F)(F)CNCC1CC1", "product": "FC(F)(F)C[N]CC1CC1 + [H]", "bond_dissociation_enthalpy_kj_per_mol": 401}
{"substituent": "acetyl", "molecule": "CC(=O)CNCC1CC1", "product": "CC(=O)C[N]CC1CC1 + [H]", "bond_dissociation_enthalpy_kj_per_mol": 401}
{"substituent": "hydroxy", "molecule": "OCNCC1CC1", "product": "OC[N]CC1CC1 + [H]", "bond_dissociation_enthalpy_kj_per_mol": 402}
{"substituent": "formyl", "molecule": "O=CCNCC1CC1", "product": "O=CC[N]CC1CC1 + [H]", "bond_dissociation_enthalpy_kj_per_mol": 403}
{"substituent": "mercapto", "molecule": "SCNCC1CC1", "product": "SC[N]CC1CC1 + [H]", "bond_dissociation_enthalpy_kj_per_mol": 403}
{"substituent": "ethynyl", "molecule": "C#CCNCC1CC1", "product": "C#CC[N]CC1CC1 + [H]", "bond_dissociation_enthalpy_kj_per_mol": 405}
{"substituent": "methoxy", "molecule": "COCNCC1CC1", "product": "COC[N]CC1CC1 + [H]", "bond_dissociation_enthalpy_kj_per_mol": 405}
{"substituent": "cyano", "molecule": "N#CCNCC1CC1", "product": "N#CC[N]CC1CC1 + [H]", "bond_dissociation_enthalpy_kj_per_mol": 410}
{"substituent": "methoxycarbonyl", "molecule": "COC(=O)CNCC1CC1", "product": "COC(=O)C[N]CC1CC1 + [H]", "bond_dissociation_enthalpy_kj_per_mol": 411}
{"substituent": "acetoxy", "molecule": "CC(=O)OCNCC1CC1", "product": "CC(=O)OC[N]CC1CC1 + [H]", "bond_dissociation_enthalpy_kj_per_mol": 418}
{"substituent": "chloro", "molecule": "ClCNCC1CC1", "product": "ClC[N]CC1CC1 + [H]", "bond_dissociation_enthalpy_kj_per_mol": 421}
{"substituent": "fluoro", "molecule": "FCNCC1CC1", "product": "FC[N]CC1CC1 + [H]", "bond_dissociation_enthalpy_kj_per_mol": 421}
{"substituent": "bromo", "molecule": "BrCNCC1CC1", "product": "BrC[N]CC1CC1 + [H]", "bond_dissociation_enthalpy_kj_per_mol": 421}
{"substituent": "nitro", "molecule": "O=[N+]([O-])CNCC1CC1", "product": "O=[N+]([O-])C[N]CC1CC1 + [H]", "bond_dissociation_enthalpy_kj_per_mol": 427}

{"substituent": "methylthio", "molecule": "CSNC(=S)NC(=O)O", "product": "CS[NH] + O=C(O)N[C]=S", "bond_dissociation_enthalpy_kj_per_mol": 322}
{"substituent": "4-chlorophenyl", "molecule": "O=C(O)NC(=S)Nc1ccc(Cl)cc1", "product": "O=C(O)N[C]=S + [NH]c1ccc(Cl)cc1", "bond_dissociation_enthalpy_kj_per_mol": 350}
{"substituent": "phenyl", "molecule": "O=C(O)NC(=S)Nc1ccccc1", "product": "O=C(O)N[C]=S + [NH]c1ccccc1", "bond_dissociation_enthalpy_kj_per_mol": 352}
{"substituent": "oxiranyl", "molecule": "O=C(O)NC(=S)NC1CO1", "product": "O=C(O)N[C]=S + [NH]C1CO1", "bond_dissociation_enthalpy_kj_per_mol": 396}
{"substituent": "aminomethyl", "molecule": "NCNC(=S)NC(=O)O", "product": "[NH]CN + O=C(O)N[C]=S", "bond_dissociation_enthalpy_kj_per_mol": 421}
{"substituent": "H", "molecule": "NC(=S)NC(=O)O", "product": "[NH2] + O=C(O)N[C]=S", "bond_dissociation_enthalpy_kj_per_mol": 424}